## Computed conformers (gas phase, atoms numbered as in the SMILES, hydrogens last, machine-learned potential, ±0.004 eV)

### Cc1ccc(C/C(=N/O)OC(F)(F)F)cc1

{"conformer": "1", "shape": "C4-C5-C6-C7 -127°; C5-C6-C7-N8 -107°; C7-N8-O9-H24 179°; C6-C7-O10-C11 52°; C7-O10-C11-F12 -77°", "delta_e_ev": 0.000}
{"conformer": "2", "shape": "C4-C5-C6-C7 68°; C5-C6-C7-N8 -114°; C7-N8-O9-H24 179°; C6-C7-O10-C11 75°; C7-O10-C11-F12 -72°", "delta_e_ev": 0.008}
{"conformer": "3", "shape": "C4-C5-C6-C7 98°; C5-C6-C7-N8 115°; C7-N8-O9-H24 179°; C6-C7-O10-C11 119°; C7-O10-C11-F12 110°", "delta_e_ev": 0.015}
{"conformer": "4", "shape": "C4-C5-C6-C7 131°; C5-C6-C7-N8 100°; C7-N8-O9-H24 -179°; C6-C7-O10-C11 44°; C7-O10-C11-F12 -68°", "delta_e_ev": 0.047}

### Cc1ccc(C/C(=N\O)Oc2ccccc2)cc1

{"conformer": "1", "shape": "C4-C5-C6-C7 94°; C5-C6-C7-N8 97°; C7-N8-O9-H26 178°; C6-C7-O10-C11 166°; C7-O10-C11-C12 112°", "delta_e_ev": 0.000}
{"conformer": "2", "shape": "C4-C5-C6-C7 82°; C5-C6-C7-N8 -97°; C7-N8-O9-H26 -178°; C6-C7-O10-C11 -164°; C7-O10-C11-C12 78°", "delta_e_ev": 0.001}
{"conformer": "3", "shape": "C4-C5-C6-C7 -74°; C5-C6-C7-N8 101°; C7-N8-O9-H26 176°; C6-C7-O10-C11 166°; C7-O10-C11-C12 111°", "delta_e_ev": 0.001}
{"conformer": "4", "shape": "C4-C5-C6-C7 94°; C5-C6-C7-N8 -95°; C7-N8-O9-H26 -179°; C6-C7-O10-C11 -166°; C7-O10-C11-C12 -104°", "delta_e_ev": 0.002}
{"conformer": "5", "shape": "C4-C5-C6-C7 102°; C5-C6-C7-N8 100°; C7-N8-O9-H26 177°; C6-C7-O10-C11 164°; C7-O10-C11-C12 113°", "delta_e_ev": 0.002}

### Cc1ccc(C/C(=N/O)P(C)C)cc1

{"conformer": "1", "shape": "C4-C5-C6-C7 -45°; C5-C6-C7-N8 104°; C7-N8-O9-H22 -174°; C6-C7-P10-C11 111°", "delta_e_ev": 0.000}
{"conformer": "2", "shape": "C4-C5-C6-C7 -38°; C5-C6-C7-N8 112°; C7-N8-O9-H22 176°; C6-C7-P10-C11 -20°", "delta_e_ev": 0.004}
{"conformer": "3", "shape": "C4-C5-C6-C7 41°; C5-C6-C7-N8 -111°; C7-N8-O9-H22 -176°; C6-C7-P10-C11 123°", "delta_e_ev": 0.005}
{"conformer": "4", "shape": "C4-C5-C6-C7 105°; C5-C6-C7-N8 111°; C7-N8-O9-H22 180°; C6-C7-P10-C11 113°", "delta_e_ev": 0.101}

### Cc1ccc(C/C(=N\O)P(C)C)cc1

{"conformer": "1", "shape": "C4-C5-C6-C7 131°; C5-C6-C7-N8 94°; C7-N8-O9-H22 176°; C6-C7-P10-C11 66°", "delta_e_ev": 0.000}
{"conformer": "2", "shape": "C4-C5-C6-C7 129°; C5-C6-C7-N8 96°; C7-N8-O9-H22 177°; C6-C7-P10-C11 173°", "delta_e_ev": 0.001}
{"conformer": "3", "shape": "C4-C5-C6-C7 -91°; C5-C6-C7-N8 88°; C7-N8-O9-H22 179°; C6-C7-P10-C11 -78°", "delta_e_ev": 0.033}
{"conformer": "4", "shape": "C4-C5-C6-C7 76°; C5-C6-C7-N8 82°; C7-N8-O9-H22 180°; C6-C7-P10-C11 -76°", "delta_e_ev": 0.034}